Bond dissociation enthalpies, computed (gas phase, 298.15 K, ±0.6 kcal/mol)

S=C(Cc1cccs1)OCc1ccc(Cl)cc1:

bond: radicals formed; bond dissociation enthalpy (kcal/mol)
C-C: S=[C]OCc1ccc(Cl)cc1 + [CH2]c1cccs1; 75.4
C-C: [CH2]C(=S)OCc1ccc(Cl)cc1 + [c]1cccs1; 98.0
C-O: S=[C]Cc1cccs1 + [O]Cc1ccc(Cl)cc1; 97.9
C-O: [O]C(=S)Cc1cccs1 + [CH2]c1ccc(Cl)cc1; 50.9
C-C: [CH2]OC(=S)Cc1cccs1 + Clc1cc[c]cc1; 104.0
C-Cl: S=C(Cc1cccs1)OCc1cc[c]cc1 + [Cl]; 97.2
C-H: S=C([CH]c1cccs1)OCc1ccc(Cl)cc1 + [H]; 77.1
C-H: S=C(Cc1[c]ccs1)OCc1ccc(Cl)cc1 + [H]; 116.1
C-H: S=C(Cc1c[c]cs1)OCc1ccc(Cl)cc1 + [H]; 115.5
C-H: S=C(Cc1cc[c]s1)OCc1ccc(Cl)cc1 + [H]; 117.7
C-H: S=C(Cc1cccs1)O[CH]c1ccc(Cl)cc1 + [H]; 87.1
C-H: S=C(Cc1cccs1)OCc1[c]cc(Cl)cc1 + [H]; 113.1
C-H: S=C(Cc1cccs1)OCc1c[c]c(Cl)cc1 + [H]; 114.6

c1cc2nnoc2cn1:

C-H: [c]1cc2nnoc2cn1 + [H]; 109.3
C-H: [c]1cncc2onnc12 + [H]; 115.7
C-H: [c]1nccc2nnoc12 + [H]; 108.4

CC(=O)Nc1ccc2nc(O)[nH]c2c1:

C-C: [CH3] + O=[C]Nc1ccc2nc(O)[nH]c2c1; 87.9
C-N: C[C]=O + [NH]c1ccc2nc(O)[nH]c2c1; 81.4
C-N: CC([NH])=O + Oc1nc2cc[c]cc2[nH]1; 110.4
C-O: CC(=O)Nc1ccc2n[c][nH]c2c1 + [OH]; 120.6
C-H: [CH2]C(=O)Nc1ccc2nc(O)[nH]c2c1 + [H]; 97.7
N-H: CC(=O)[N]c1ccc2nc(O)[nH]c2c1 + [H]; 93.7
C-H: CC(=O)Nc1[c]cc2nc(O)[nH]c2c1 + [H]; 113.3
C-H: CC(=O)Nc1c[c]c2nc(O)[nH]c2c1 + [H]; 114.6
O-H: CC(=O)Nc1ccc2nc([O])[nH]c2c1 + [H]; 78.8
N-H: CC(=O)Nc1ccc2c(c1)[N]C(O)=N2 + [H]; 91.6
C-H: CC(=O)Nc1[c]c2[nH]c(O)nc2cc1 + [H]; 114.1